## Bond strengths, computed (isolated molecules, 298.15 K, machine-learned potential, ±0.4 kcal/mol)

### C#CCC=CC(N)=O

bond	radicals formed	bond dissociation enthalpy (kcal/mol)
C-C	[C]#C + [CH2]C=CC(N)=O	108.7
C-C	C#C[CH2] + [CH]=CC(N)=O	90.5
C-C	[CH]=CCC#C + N[C]=O	101.0
C-N	C#CCC=C[C]=O + amino radical, [NH2]	98.4
C-H	[C]#CCC=CC(N)=O + hydrogen atom, [H]	133.4
C-H	C#C[CH]C=CC(N)=O + hydrogen atom, [H]	77.9
C-H	C#CC[C]=CC(N)=O + hydrogen atom, [H]	110.3
C-H	C#CCC=[C]C(N)=O + hydrogen atom, [H]	111.4
N-H	C#CCC=CC([NH])=O + hydrogen atom, [H]	111.8

### C#CCC=CC1CC1

bond	radicals formed	bond dissociation enthalpy (kcal/mol)
C-C	[C]#C + [CH2]C=CC1CC1	108.0
C-C	C#C[CH2] + [CH]=CC1CC1	88.8
C-C	[CH]=CCC#C + [CH]1CC1	110.8
C-H	[C]#CCC=CC1CC1 + hydrogen atom, [H]	133.6
C-H	C#C[CH]C=CC1CC1 + hydrogen atom, [H]	76.3
C-H	C#CC[C]=CC1CC1 + hydrogen atom, [H]	109.7
C-H	C#CCC=[C]C1CC1 + hydrogen atom, [H]	107.3
C-H	C#CCC=C[C]1CC1 + hydrogen atom, [H]	95.5
C-H	C#CCC=CC1[CH]C1 + hydrogen atom, [H]	107.2

### C#CCC=CCl

bond	radicals formed	bond dissociation enthalpy (kcal/mol)
C-C	[C]#C + [CH2]C=CCl	108.2
C-C	C#C[CH2] + [CH]=CCl	90.3
C-Cl	[CH]=CCC#C + chlorine atom, [Cl]	95.7
C-H	[C]#CCC=CCl + hydrogen atom, [H]	133.6
C-H	C#C[CH]C=CCl + hydrogen atom, [H]	77.5
C-H	C#CC[C]=CCl + hydrogen atom, [H]	110.5
C-H	C#CCC=[C]Cl + hydrogen atom, [H]	109.6

### C#CCC=CN

bond	radicals formed	bond dissociation enthalpy (kcal/mol)
C-C	[C]#C + [CH2]C=CN	107.4
C-C	C#C[CH2] + [CH]=CN	90.8
C-N	[CH]=CCC#C + amino radical, [NH2]	103.0
C-H	[C]#CCC=CN + hydrogen atom, [H]	132.6
C-H	C#C[CH]C=CN + hydrogen atom, [H]	74.5
C-H	C#CC[C]=CN + hydrogen atom, [H]	111.9
C-H	C#CCC=[C]N + hydrogen atom, [H]	107.6
N-H	C#CCC=C[NH] + hydrogen atom, [H]	87.4